Computed reaction enthalpies from bond strengths (isolated molecules, 298.15 K, bond dissociation enthalpies in kJ/mol, from a machine-learned potential, ±2 kJ/mol)

C#CCCCCCCN + hydrogen sulfide, S → NCCCCCCS + acetylene, C#C
Broken: C-C in C#CCCCCCCN 525.8, S-H in hydrogen sulfide, S 380.5
Formed: C-S in NCCCCCCS 313.6, C-H in acetylene, C#C 557.2
ΔH = 906.3 - 870.8 = 35.5 kJ/mol

COC(=O)C(N)CN + chloromethane, CCl → CC(N)CN + COC(=O)Cl
Broken: C-C in COC(=O)C(N)CN 358.3, C-Cl in chloromethane, CCl 349.7
Formed: C-C in CC(N)CN 344.9, C-Cl in COC(=O)Cl 359.7
ΔH = 708.0 - 704.6 = 3.4 kJ/mol

CCc1cnccc1O + chloromethane, CCl → ethane, CC + Oc1ccncc1CCl
Broken: C-C in CCc1cnccc1O 326.2, C-Cl in chloromethane, CCl 349.7
Formed: C-C in ethane, CC 376.5, C-Cl in Oc1ccncc1CCl 304.2
ΔH = 675.9 - 680.7 = -4.8 kJ/mol